# Conformers (computed, gas phase, atoms numbered as in the SMILES, hydrogens last, ±0.1 kcal/mol)

## CCCC(=O)/C=C\[C@@H]1CO1

{"conformer": "1", "shape": "C1-C2-C3-C4 -72°; C2-C3-C4-O5 -9°; C3-C4-C6-C7 -165°; C6-C7-C8-C9 -138°", "delta_e_kcal_per_mol": 0.00}
{"conformer": "2", "shape": "C1-C2-C3-C4 178°; C2-C3-C4-O5 -4°; C3-C4-C6-C7 -167°; C6-C7-C8-C9 -138°", "delta_e_kcal_per_mol": 0.01}
{"conformer": "3", "shape": "C1-C2-C3-C4 72°; C2-C3-C4-O5 8°; C3-C4-C6-C7 -166°; C6-C7-C8-C9 -137°", "delta_e_kcal_per_mol": 0.04}
{"conformer": "4", "shape": "C1-C2-C3-C4 -64°; C2-C3-C4-O5 105°; C3-C4-C6-C7 -169°; C6-C7-C8-C9 -138°", "delta_e_kcal_per_mol": 0.83}
{"conformer": "5", "shape": "C1-C2-C3-C4 -62°; C2-C3-C4-O5 105°; C3-C4-C6-C7 -169°; C6-C7-C8-C9 -136°", "delta_e_kcal_per_mol": 0.84}

## CCCC(=O)/C=C/OC

{"conformer": "1", "shape": "C1-C2-C3-C4 -72°; C2-C3-C4-O5 -11°; C3-C4-C6-C7 178°; C6-C7-O8-C9 0°", "delta_e_kcal_per_mol": 0.00}
{"conformer": "2", "shape": "C1-C2-C3-C4 -179°; C2-C3-C4-O5 1°; C3-C4-C6-C7 -179°; C6-C7-O8-C9 1°", "delta_e_kcal_per_mol": 0.04}
{"conformer": "3", "shape": "C1-C2-C3-C4 180°; C2-C3-C4-O5 0°; C3-C4-C6-C7 -1°; C6-C7-O8-C9 0°", "delta_e_kcal_per_mol": 0.23}
{"conformer": "4", "shape": "C1-C2-C3-C4 -62°; C2-C3-C4-O5 108°; C3-C4-C6-C7 176°; C6-C7-O8-C9 0°", "delta_e_kcal_per_mol": 0.66}
{"conformer": "5", "shape": "C1-C2-C3-C4 -178°; C2-C3-C4-O5 93°; C3-C4-C6-C7 -1°; C6-C7-O8-C9 0°", "delta_e_kcal_per_mol": 0.81}

## CCCC(=O)/C=C/c1ccc(C)cc1

{"conformer": "1", "shape": "C1-C2-C3-C4 -180°; C2-C3-C4-O5 -2°; C3-C4-C6-C7 0°; C6-C7-C8-C9 -3°", "delta_e_kcal_per_mol": 0.00}
{"conformer": "2", "shape": "C1-C2-C3-C4 -180°; C2-C3-C4-O5 1°; C3-C4-C6-C7 -180°; C6-C7-C8-C9 -1°", "delta_e_kcal_per_mol": 0.02}

## CCCC(=O)/C=C/c1ccccc1

{"conformer": "1", "shape": "C1-C2-C3-C4 180°; C2-C3-C4-O5 -2°; C3-C4-C6-C7 -2°; C6-C7-C8-C9 -1°", "delta_e_kcal_per_mol": 0.00}
{"conformer": "2", "shape": "C1-C2-C3-C4 179°; C2-C3-C4-O5 2°; C3-C4-C6-C7 -179°; C6-C7-C8-C9 -178°", "delta_e_kcal_per_mol": 0.04}
{"conformer": "3", "shape": "C1-C2-C3-C4 71°; C2-C3-C4-O5 10°; C3-C4-C6-C7 0°; C6-C7-C8-C9 -179°", "delta_e_kcal_per_mol": 0.05}
{"conformer": "4", "shape": "C1-C2-C3-C4 61°; C2-C3-C4-O5 -110°; C3-C4-C6-C7 -173°; C6-C7-C8-C9 5°", "delta_e_kcal_per_mol": 0.70}
{"conformer": "5", "shape": "C1-C2-C3-C4 -60°; C2-C3-C4-O5 113°; C3-C4-C6-C7 177°; C6-C7-C8-C9 -172°", "delta_e_kcal_per_mol": 0.73}

## CN(C)/C=C/C(=O)CC#N

{"conformer": "1", "shape": "C1-N2-C4-C5 2°; C4-C5-C6-O7 -1°; C5-C6-C8-C9 1°", "delta_e_kcal_per_mol": 0.00}
{"conformer": "2", "shape": "C1-N2-C4-C5 163°; C4-C5-C6-O7 -178°; C5-C6-C8-C9 58°", "delta_e_kcal_per_mol": 1.66}
{"conformer": "3", "shape": "C1-N2-C4-C5 -3°; C4-C5-C6-O7 2°; C5-C6-C8-C9 -179°", "delta_e_kcal_per_mol": 2.03}

## CN(C)/C=C\C(=O)CC#N

{"conformer": "1", "shape": "C1-N2-C4-C5 16°; C4-C5-C6-O7 9°; C5-C6-C8-C9 34°", "delta_e_kcal_per_mol": 0.00}
{"conformer": "2", "shape": "C1-N2-C4-C5 -160°; C4-C5-C6-O7 -158°; C5-C6-C8-C9 17°", "delta_e_kcal_per_mol": 3.67}
{"conformer": "3", "shape": "C1-N2-C4-C5 -27°; C4-C5-C6-O7 157°; C5-C6-C8-C9 132°", "delta_e_kcal_per_mol": 5.26}